Calculated geometry (gas phase, Å, at the energy minimum):

C[C@]12CCCC[C@H]1[C@H](/N=C(\c1ncn(B(O)O)n1)[Si](C)(C)C)CC2, C16H29BN4O2Si:

53
C16H29BN4O2Si
C 0.170 3.293 2.825
H 1.674 -0.336 2.665
H 1.460 1.966 -2.862
H -1.190 -0.958 -4.479
H -0.131 -2.370 -4.376
H 0.044 0.002 3.204
B -2.136 -4.540 0.277
C -0.111 -4.207 -1.278
O -3.052 -3.858 0.993
C 0.435 2.538 4.121
C -1.619 1.790 1.760
H 3.338 -0.509 -2.741
Si 0.940 -0.398 -3.334
H 0.777 3.235 4.887
H -2.246 -0.204 1.070
H -1.990 0.957 -0.216
C -0.141 0.184 0.604
N -1.117 -2.434 -0.434
H -0.166 1.805 -3.515
H 2.737 -2.085 -3.271
N 0.270 0.294 -0.789
H -2.777 -6.311 0.715
H 1.228 1.701 -4.599
C -0.155 -1.295 -4.553
C -0.220 2.408 1.636
H 2.406 1.895 3.552
H 1.081 3.838 2.557
C 1.467 1.443 3.888
H 3.096 -0.823 -4.461
C -1.621 0.629 0.756
H -2.403 2.521 1.555
H -0.487 2.086 4.497
H 0.864 3.635 0.220
O -2.086 -5.888 0.203
C 0.668 1.153 1.490
C -0.151 3.262 0.369
H -2.912 -2.909 0.903
H -1.780 1.415 2.772
H 1.615 1.407 1.006
H 0.089 -5.248 -1.463
N -1.121 -3.799 -0.476
N 0.544 -3.185 -1.770
C -0.102 -2.106 -1.214
H 0.182 -1.113 -5.575
H -0.015 -0.839 0.966
C 0.859 1.442 -3.605
H -0.423 2.698 -0.521
H -0.608 4.048 2.970
H 1.682 0.910 4.816
C 2.695 -1.013 -3.463
C 0.959 0.474 2.831
H -0.818 4.121 0.462
C 0.299 -0.723 -1.572

Rotational constants (GHz): 0.253, 0.155, 0.110

CC[C@H]1[C@H](OC(=O)c2ccccn2)[C@H](S(C)(=O)=O)C[C@@H]1C(C)=O, C16H21NO5S:

44
C16H21NO5S
C -4.250 0.356 -1.320
O -0.681 -0.025 0.372
H 0.540 2.185 -0.447
C -1.559 2.769 1.255
H 2.143 -3.252 0.378
H 1.924 2.899 0.390
C 3.229 0.001 -2.606
C 2.204 0.871 -1.926
H 1.698 1.290 2.245
C -4.534 -2.008 -1.538
H 3.234 -3.193 1.765
H -5.962 -0.552 -2.241
H -2.879 -3.130 -0.703
C 1.714 -0.486 0.164
H -5.101 -2.870 -1.857
H -1.965 1.936 0.687
H 1.312 -1.118 -0.631
C 0.558 -0.098 1.099
C -1.300 -1.188 0.166
O 1.396 1.517 -2.556
C 1.376 1.976 0.218
H 3.693 -1.289 0.248
C -5.014 -0.723 -1.752
H -4.598 1.369 -1.468
H 3.208 -1.010 -2.198
N -3.070 0.226 -0.713
H 0.430 -0.775 1.939
C -3.309 -2.161 -0.905
O 0.273 3.354 2.986
H -2.327 3.241 1.866
C 2.412 -2.682 1.267
C 2.810 -1.262 0.893
C 2.236 0.874 -0.408
H 4.225 0.404 -2.414
H 3.279 0.985 -0.100
C 0.890 1.327 1.509
S -0.371 2.199 2.426
H -1.092 3.509 0.611
H 3.045 -0.025 -3.675
O -1.001 1.243 3.292
H 1.549 -2.700 1.930
H 3.109 -0.703 1.785
O -0.854 -2.262 0.487
C -2.621 -1.016 -0.518

Rotational constants (GHz): 0.274, 0.194, 0.157

CC[C@H]1[C@H](OC(=O)c2ccccn2)[C@@H](S(C)(=O)=O)C[C@@H]1C(C)=O, C16H21NO5S:

44
C16H21NO5S
C 2.698 -0.748 -1.496
H -4.809 -2.821 -0.533
H 0.733 0.841 1.396
H 4.225 -1.920 -0.564
C -0.608 0.046 2.855
C -2.488 0.602 0.452
H -1.230 1.965 3.680
O -2.996 -2.232 1.565
O 0.511 -0.606 -0.626
O -1.369 2.255 -1.427
H 0.500 1.649 3.800
H -3.142 1.095 -0.262
C -0.290 0.464 1.419
H -1.602 -0.402 2.906
H 0.607 3.769 -0.901
C 3.957 -1.338 -1.432
C -1.821 -0.644 -0.147
C 3.122 0.179 -3.529
H 5.033 -0.206 -4.427
O -1.995 -3.226 -0.475
C -0.487 1.188 3.854
C -4.231 -1.915 -0.700
C -0.412 -0.735 0.471
C 4.821 -1.153 -2.501
H 0.794 3.192 0.781
O 2.132 -1.380 0.729
C -1.295 1.472 0.832
S -2.708 -2.155 0.159
C -0.749 2.213 -0.387
H 2.763 0.794 -4.344
N 2.275 0.003 -2.516
H -4.746 -1.054 -0.284
H 0.095 -0.745 3.122
H 5.805 -1.600 -2.498
H -1.718 -0.563 -1.229
H -0.629 0.825 4.871
H 1.358 2.208 -0.577
C 1.769 -0.952 -0.340
C 0.584 2.902 -0.247
H -1.552 2.243 1.563
H -3.056 0.332 1.342
H -4.025 -1.786 -1.759
C 4.396 -0.380 -3.573
H -0.218 -1.678 0.979

Rotational constants (GHz): 0.344, 0.163, 0.147

CC(=O)NCN(C)/C=C/c1ccc(Cl)cc1, C12H15ClN2O:

31
C12H15ClN2O
C -0.962 0.264 -0.118
H 2.558 -1.969 -2.879
H 1.052 0.259 3.297
H -0.510 -0.707 1.695
H -1.868 -1.489 -2.750
C 1.903 -2.789 -3.164
H 0.909 -0.580 -2.388
C -0.542 0.233 1.161
H -1.163 2.878 0.734
C -1.509 -2.091 -0.200
C -0.469 2.718 1.548
C -1.200 -0.794 -2.250
H 2.171 -3.682 -2.605
H -1.363 0.211 -2.633
H -2.074 -2.030 0.728
H -0.926 1.193 -0.677
H 2.042 -3.005 -4.222
C 0.754 1.255 3.001
C 0.443 -2.496 -2.927
C 1.226 2.345 3.719
Cl 1.427 4.992 4.225
C 0.850 3.624 3.333
H 1.879 2.209 4.568
N -1.492 -0.790 -0.837
C -0.091 1.415 1.896
N 0.150 -1.207 -2.584
H -0.302 4.818 1.979
H -1.982 -2.804 -0.869
H -0.500 -2.452 0.030
O -0.416 -3.347 -3.060
C 0.001 3.818 2.251

Rotational constants (GHz): 1.313, 0.142, 0.138